# Computed conformers (gas phase, atoms numbered as in the SMILES, hydrogens last, ±0.1 kcal/mol)

## O[C@H]1CNC[C@@H]2OCCC[C@@H]12

| conformer | shape | ΔE (kcal/mol) |
| --- | --- | --- |
| 1 | H12-O1-C2-C3 -36°; O1 on C2 axial; O7 on C6 equatorial; C10 on C11 equatorial; C5 on C6 equatorial; C2 on C11 equatorial; hydrogen bond O1-H···N4 2.25 Å | 0.00 |
| 2 | H12-O1-C2-C3 65°; O1 on C2 axial; O7 on C6 equatorial; C10 on C11 equatorial; C5 on C6 equatorial; C2 on C11 equatorial | 2.11 |
| 3 | H12-O1-C2-C3 -58°; O1 on C2 axial; O7 on C6 equatorial; C10 on C11 equatorial; C5 on C6 equatorial; C2 on C11 equatorial | 3.41 |
| 4 | H12-O1-C2-C3 172°; O1 on C2 axial; O7 on C6 equatorial; C10 on C11 equatorial; C5 on C6 equatorial; C2 on C11 equatorial | 4.32 |

## C[Si](C)(C)c1cc2nc(CN)ccc2cn1

| conformer | shape | ΔE (kcal/mol) |
| --- | --- | --- |
| 1 | C1-Si2-C5-C6 1°; N8-C9-C10-N11 5°; C9-C10-N11-H29 60° | 0.00 |
| 2 | C1-Si2-C5-C6 -121°; N8-C9-C10-N11 -142°; C9-C10-N11-H29 -171° | 0.28 |
| 3 | C1-Si2-C5-C6 180°; N8-C9-C10-N11 0°; C9-C10-N11-H29 -56° | 1.29 |

## O=C(O)CCC(=O)OC(=O)CCF

| conformer | shape | ΔE (kcal/mol) |
| --- | --- | --- |
| 1 | O1-C2-O3-H14 1°; O1-C2-C4-C5 5°; C2-C4-C5-C6 -62°; C4-C5-C6-O7 -35°; C5-C6-O8-C9 -164° | 0.00 |
| 2 | O1-C2-O3-H14 0°; O1-C2-C4-C5 -11°; C2-C4-C5-C6 -67°; C4-C5-C6-O7 -12°; C5-C6-O8-C9 154° | 0.58 |
| 3 | O1-C2-O3-H14 0°; O1-C2-C4-C5 -11°; C2-C4-C5-C6 -68°; C4-C5-C6-O7 -11°; C5-C6-O8-C9 164° | 1.24 |
| 4 | O1-C2-O3-H14 -1°; O1-C2-C4-C5 -11°; C2-C4-C5-C6 56°; C4-C5-C6-O7 -150°; C5-C6-O8-C9 -162° | 1.40 |
| 5 | O1-C2-O3-H14 0°; O1-C2-C4-C5 -7°; C2-C4-C5-C6 170°; C4-C5-C6-O7 -47°; C5-C6-O8-C9 -65° | 1.50 |

## CO[C@H]1CCC[C@H](C(=O)NCNc2cc(CO)n[nH]2)C1

| conformer | shape | ΔE (kcal/mol) |
| --- | --- | --- |
| 1 | C1-O2-C3-C4 75°; C6-C7-C8-O9 -121°; C7-C8-N10-C11 169°; C8-N10-C11-N12 -61°; N10-C11-N12-C13 -55°; O2 on C3 equatorial; C8 on C7 axial | 0.00 |
| 2 | C1-O2-C3-C4 161°; C6-C7-C8-O9 23°; C7-C8-N10-C11 -168°; C8-N10-C11-N12 118°; N10-C11-N12-C13 -75°; O2 on C3 equatorial; C8 on C7 axial; hydrogen bond O17-H···N18 2.07 Å | 0.43 |
| 3 | C1-O2-C3-C4 79°; C6-C7-C8-O9 -35°; C7-C8-N10-C11 170°; C8-N10-C11-N12 -101°; N10-C11-N12-C13 86°; hydrogen bond N19-H···O9 1.88 Å | 0.94 |
| 4 | C1-O2-C3-C4 172°; C6-C7-C8-O9 -36°; C7-C8-N10-C11 167°; C8-N10-C11-N12 -104°; N10-C11-N12-C13 77°; hydrogen bond O17-H···N18 2.06 Å; hydrogen bond N19-H···O9 1.90 Å | 1.25 |
| 5 | C1-O2-C3-C4 170°; C6-C7-C8-O9 -83°; C7-C8-N10-C11 178°; C8-N10-C11-N12 -63°; N10-C11-N12-C13 -64°; hydrogen bond O17-H···N18 2.06 Å | 1.29 |